## Calculated conformers (isolated molecules, atoms numbered as in the SMILES, hydrogens last, machine-learned potential, ±0.1 kcal/mol)

### C/C(O)=C/CCO

| conformer | shape | energy above the lowest (kcal/mol) |
| --- | --- | --- |
| 1 | C1-C2-O3-H11 -162°; C2-C4-C5-C6 -81°; C4-C5-C6-O7 60°; C5-C6-O7-H17 -84°; hydrogen bond O3-H···O7 2.03 Å | 0.00 |
| 2 | C1-C2-O3-H11 -176°; C2-C4-C5-C6 -43°; C4-C5-C6-O7 75°; C5-C6-O7-H17 67°; hydrogen bond O3-H···O7 1.75 Å | 0.93 |
| 3 | C1-C2-O3-H11 178°; C2-C4-C5-C6 -84°; C4-C5-C6-O7 -59°; C5-C6-O7-H17 60° | 2.99 |
| 4 | C1-C2-O3-H11 178°; C2-C4-C5-C6 -104°; C4-C5-C6-O7 -179°; C5-C6-O7-H17 179° | 3.27 |
| 5 | C1-C2-O3-H11 179°; C2-C4-C5-C6 -114°; C4-C5-C6-O7 -175°; C5-C6-O7-H17 -68° | 3.78 |

17
C/C(O)=C/CCO conformer 1, 0.00 kcal/mol
C 2.1003 0.5758 1.3822
C 1.0524 0.3641 0.3436
O 0.9029 1.4668 -0.4449
C 0.3654 -0.7748 0.1720
C -0.5975 -1.0125 -0.9567
C -1.9778 -0.4162 -0.7265
O -1.9039 1.0006 -0.5578
H 2.2457 -0.3226 1.9751
H 1.8274 1.4019 2.0379
H 3.0418 0.8398 0.9007
H 0.0500 1.4109 -0.8982
H 0.5573 -1.5762 0.8710
H -0.1975 -0.5872 -1.8819
H -0.7066 -2.0846 -1.1273
H -2.4567 -0.8719 0.1421
H -2.6134 -0.5839 -1.5942
H -1.6898 1.1700 0.3628

17
C/C(O)=C/CCO conformer 2, 0.93 kcal/mol
C -0.9765 2.4717 -0.1281
C -0.5968 1.0277 -0.1129
O -1.6762 0.2533 0.1559
C 0.6546 0.6004 -0.3429
C 1.1819 -0.8112 -0.3926
C 0.7001 -1.7740 0.6818
O -0.6422 -2.2281 0.4665
H -0.1165 3.1018 -0.3349
H -1.4053 2.7532 0.8332
H -1.7379 2.6451 -0.8882
H -1.4200 -0.6829 0.2211
H 1.3747 1.3787 -0.5514
H 0.9870 -1.2705 -1.3697
H 2.2690 -0.7618 -0.3078
H 0.6878 -1.2888 1.6552
H 1.3643 -2.6381 0.7358
H -0.6479 -2.7765 -0.3209

17
C/C(O)=C/CCO conformer 3, 2.99 kcal/mol
C 2.2074 0.9027 -0.9908
C 0.7820 0.7448 -0.5921
O 0.2494 1.9408 -0.2001
C 0.0910 -0.4015 -0.6208
C -1.3467 -0.5352 -0.2039
C -1.5030 -0.7150 1.3032
O -0.8121 -1.8563 1.7758
H 2.6295 -0.0509 -1.2939
H 2.7877 1.3045 -0.1608
H 2.2865 1.6078 -1.8179
H -0.6758 1.8154 0.0252
H 0.6164 -1.2834 -0.9577
H -1.9335 0.3369 -0.5161
H -1.7922 -1.3947 -0.7038
H -2.5491 -0.8685 1.5615
H -1.1543 0.1833 1.8248
H 0.1169 -1.7308 1.5672

17
C/C(O)=C/CCO conformer 4, 3.27 kcal/mol
C 1.1580 2.4906 0.4831
C 0.1749 1.3965 0.2495
O -0.9886 1.6373 0.9260
C 0.3892 0.3302 -0.5291
C -0.5858 -0.7794 -0.7777
C -0.2338 -2.0316 0.0029
O -1.1917 -3.0280 -0.3269
H 0.7522 3.4373 0.1269
H 1.3565 2.5989 1.5488
H 2.0898 2.2857 -0.0357
H -1.6146 0.9347 0.7336
H 1.3587 0.2614 -1.0028
H -0.6059 -1.0338 -1.8384
H -1.6117 -0.4984 -0.5231
H -0.2469 -1.8149 1.0748
H 0.7758 -2.3574 -0.2633
H -0.9762 -3.8290 0.1516

### C/C(O)=C\CCO

| conformer | shape | energy above the lowest (kcal/mol) |
| --- | --- | --- |
| 1 | C1-C2-O3-H11 178°; C2-C4-C5-C6 103°; C4-C5-C6-O7 -62°; C5-C6-O7-H17 51° | 0.00 |
| 2 | C1-C2-O3-H11 3°; C2-C4-C5-C6 -103°; C4-C5-C6-O7 62°; C5-C6-O7-H17 -54° | 1.32 |
| 3 | C1-C2-O3-H11 -178°; C2-C4-C5-C6 -89°; C4-C5-C6-O7 -58°; C5-C6-O7-H17 63° | 1.40 |
| 4 | C1-C2-O3-H11 -179°; C2-C4-C5-C6 -102°; C4-C5-C6-O7 -176°; C5-C6-O7-H17 -179° | 1.60 |
| 5 | C1-C2-O3-H11 179°; C2-C4-C5-C6 117°; C4-C5-C6-O7 61°; C5-C6-O7-H17 -176° | 1.73 |

17
C/C(O)=C\CCO conformer 1, 0.00 kcal/mol
C -0.5057 -1.9531 0.3079
C -0.7800 -0.6288 0.9342
O -1.9076 -0.7016 1.7097
C -0.0629 0.4957 0.8145
C 1.1753 0.6725 -0.0113
C 0.8834 1.4128 -1.3113
O -0.0262 0.6986 -2.1285
H 0.3127 -1.9050 -0.4017
H -0.2726 -2.6849 1.0810
H -1.3988 -2.3003 -0.2102
H -2.0483 0.1505 2.1307
H -0.4207 1.3752 1.3441
H 1.6253 -0.2899 -0.2506
H 1.9158 1.2409 0.5559
H 0.4988 2.4143 -1.0911
H 1.7933 1.5239 -1.8977
H -0.7819 0.4791 -1.5756

17
C/C(O)=C\CCO conformer 2, 1.32 kcal/mol
C 0.3346 1.9301 0.0447
C 0.8878 0.7103 0.7044
O 1.5668 0.9486 1.8760
C 0.8117 -0.5523 0.2730
C 0.1114 -1.0216 -0.9642
C -1.2259 -1.6747 -0.6332
O -2.1096 -0.7648 -0.0022
H -0.2283 1.6888 -0.8501
H -0.3352 2.4559 0.7283
H 1.1434 2.6129 -0.2226
H 1.5230 1.8844 2.0769
H 1.2788 -1.3047 0.8984
H 0.7359 -1.7510 -1.4848
H -0.0667 -0.1993 -1.6560
H -1.0636 -2.5542 -0.0019
H -1.7263 -2.0011 -1.5427
H -1.6380 -0.4073 0.7559

17
C/C(O)=C\CCO conformer 3, 1.40 kcal/mol
C 1.3278 -0.9330 1.2830
C 0.0282 -0.2118 1.3755
O -0.1741 0.2330 2.6553
C -0.8513 -0.0047 0.3886
C -0.6845 -0.4523 -1.0364
C 0.0398 0.5787 -1.8931
O -0.6192 1.8341 -1.9001
H 1.3422 -1.7557 1.9970
H 1.5025 -1.3231 0.2859
H 2.1427 -0.2585 1.5441
H -1.0307 0.6655 2.6994
H -1.7553 0.5464 0.6301
H -1.6677 -0.6347 -1.4710
H -0.1353 -1.3938 -1.0882
H 0.0729 0.2544 -2.9317
H 1.0697 0.6899 -1.5389
H -0.6076 2.1656 -0.9995

17
C/C(O)=C\CCO conformer 4, 1.60 kcal/mol
C 2.0673 0.7154 -0.0106
C 1.3764 -0.4685 -0.5929
O 2.2971 -1.4232 -0.9425
C 0.0627 -0.6352 -0.7770
C -1.0091 0.3464 -0.4143
C -1.7087 -0.0371 0.8753
O -2.7635 0.8905 1.0906
H 2.7499 1.1431 -0.7443
H 1.3652 1.4781 0.3083
H 2.6628 0.4034 0.8467
H 1.8326 -2.1708 -1.3266
H -0.2673 -1.5780 -1.2048
H -1.7591 0.3897 -1.2056
H -0.6101 1.3537 -0.3076
H -0.9911 -0.0132 1.7007
H -2.0978 -1.0571 0.7962
H -3.2071 0.6627 1.9083